## Reaction energies (computed, gas phase, 298.15 K, ±0.019 to 0.04 eV)

reaction: type | heat of reaction (eV) | Gibbs energy of reaction (eV)
CC(C)(C)C1CCC(CF)C1=O + O (water) → CC(C)(C)C1CCC(CF)C1(O)O: hydration of the carbonyl group | -0.057 | 0.474
OCC=NO + C (methane) → C=NO + CCO (ethanol): exchange of groups with methane | 0.260 | 0.184
N#Cc1ccc(C2CNC2=O)cc1 + O[N+](=O)[O-] (nitric acid) → N#Cc1ccc(C2CNC2=O)c([N+](=O)[O-])c1 + O (water): nitration of the aromatic ring with nitric acid | -1.164 | -1.079
CC#Cc1ccccn1 (2-propynylpyridine) + ClCl (chlorine) → CC#Cc1ncccc1Cl + Cl (hydrogen chloride): chlorination of the aromatic ring | -1.214 | -1.193
COCOC(=N)CB(O)O + ClCl (chlorine) → N=C(CB(O)O)OCOCCl + Cl (hydrogen chloride): chlorination of a saturated carbon | -1.326 | -1.281